Vibrations (calculated, isolated molecules, harmonic):

**C[S@@](=O)CC(=O)/C=C(/O)c1ccc(N)cc1, C11H13NO3S**

Frequencies (harmonic, cm-1): 26, 31, 56, 71, 91, 138, 171, 179, 192, 239, 244, 272, 292, 320, 335, 376, 391, 416, 418, 435, 451, 510, 573, 590, 600, 623, 631, 675, 696, 719, 762, 792, 834, 843, 855, 858, 882, 898, 963, 965, 980, 997, 1031, 1093, 1100, 1128, 1132, 1150, 1199, 1203, 1212, 1283, 1316, 1323, 1330, 1333, 1362, 1418, 1455, 1464, 1468, 1472, 1558, 1620, 1655, 1676, 1686, 1688, 3042, 3074, 3151, 3163, 3163, 3174, 3184, 3189, 3189, 3199, 3572, 3675, 3815
Zero-point energy: 594.2 kJ/mol
Entropy at 298.15 K (vibrations below 60 cm^-1 counted as 60): 532.0 J/(mol K)
Rotational constants (GHz): 0.580, 0.437, 0.271

**C[S@@](=O)CC(=O)/C=C(\O)c1ccc(N)cc1, C11H13NO3S**

Frequencies (harmonic, cm-1): 27, 32, 56, 71, 78, 126, 163, 177, 220, 252, 270, 286, 310, 325, 330, 367, 384, 414, 444, 473, 501, 516, 564, 600, 648, 675, 685, 699, 751, 758, 804, 828, 831, 855, 865, 885, 951, 959, 963, 972, 985, 994, 1030, 1087, 1089, 1107, 1148, 1154, 1205, 1226, 1241, 1318, 1323, 1330, 1335, 1364, 1391, 1438, 1448, 1462, 1476, 1490, 1558, 1624, 1635, 1654, 1670, 1674, 3046, 3069, 3120, 3140, 3152, 3161, 3178, 3178, 3202, 3216, 3253, 3579, 3686
Zero-point energy: 595.4 kJ/mol
Entropy at 298.15 K (vibrations below 60 cm^-1 counted as 60): 530.2 J/(mol K)
Rotational constants (GHz): 1.005, 0.217, 0.189

**CS/C(O)=C\C(=O)CC(=O)O, C6H8O4S**

Frequencies (harmonic, cm-1): 25, 49, 78, 95, 106, 155, 182, 242, 271, 295, 403, 411, 444, 489, 507, 585, 629, 640, 698, 744, 790, 832, 858, 895, 964, 979, 986, 999, 1105, 1201, 1228, 1247, 1277, 1344, 1354, 1424, 1439, 1463, 1475, 1488, 1612, 1698, 1837, 3042, 3067, 3133, 3160, 3192, 3194, 3436, 3777
Zero-point energy: 368.1 kJ/mol
Entropy at 298.15 K (vibrations below 60 cm^-1 counted as 60): 457.4 J/(mol K)
Rotational constants (GHz): 2.041, 0.469, 0.403

**CS/C(O)=C/C(=O)CC1CC1, C8H12O2S**

Frequencies (harmonic, cm-1): 21, 43, 62, 93, 136, 161, 167, 200, 267, 290, 343, 362, 426, 481, 597, 650, 727, 742, 760, 782, 821, 841, 871, 908, 958, 971, 984, 999, 1010, 1051, 1051, 1076, 1112, 1144, 1149, 1202, 1219, 1234, 1275, 1318, 1336, 1362, 1413, 1469, 1471, 1474, 1485, 1489, 1518, 1634, 1642, 2676, 3050, 3069, 3107, 3142, 3147, 3166, 3174, 3175, 3227, 3229, 3242
Zero-point energy: 491.7 kJ/mol
Entropy at 298.15 K (vibrations below 60 cm^-1 counted as 60): 460.9 J/(mol K)
Rotational constants (GHz): 2.208, 0.419, 0.375

**CS/C(O)=C/C(=O)CCc1ccccc1, C12H14O2S**

Frequencies (harmonic, cm-1): 13, 24, 37, 58, 99, 110, 138, 167, 173, 206, 279, 309, 340, 363, 404, 411, 481, 498, 559, 588, 629, 651, 712, 730, 740, 763, 765, 784, 827, 860, 918, 941, 960, 983, 988, 991, 1004, 1005, 1019, 1025, 1050, 1058, 1100, 1139, 1164, 1174, 1199, 1212, 1230, 1252, 1313, 1332, 1352, 1361, 1367, 1375, 1471, 1471, 1485, 1488, 1489, 1500, 1533, 1630, 1632, 1640, 1655, 2630, 3052, 3056, 3068, 3103, 3115, 3164, 3166, 3173, 3174, 3185, 3194, 3206, 3231
Zero-point energy: 614.5 kJ/mol
Entropy at 298.15 K (vibrations below 60 cm^-1 counted as 60): 515.1 J/(mol K)
Rotational constants (GHz): 0.776, 0.345, 0.278